Tautomeric equilibria (computed, gas phase, 298.15 K, from a machine-learned potential, ±1.7 kJ/mol):

tautomer A: tautomer B | ΔH (A to B) (kJ/mol) | ΔG (A to B) (kJ/mol)
OC=C1CCCC(S)C1: O=CC1CCCC(S)C1 | -31 | -32
C=C(O)C1CCCC1N: CC(=O)C1CCCC1N | -39 | -42
CC(O)=C1CCCC1N: CC(=O)C1CCCC1N | -20 | -23
CC(O)=C1CCCC1O: CC(=O)C1CCCC1O | -37 | -40
C=C(O)C1CCCC1O: CC(=O)C1CCCC1O | -52 | -54